Enthalpies of isomers (computed, isolated molecules, 298.15 K, machine-learned potential, ±0.009 eV)

**C12H17NOS**

| isomer | enthalpy above the lowest of these (eV) |
| --- | --- |
| Cc1ccc(CN(C)/C=C/[S@@](C)=O)cc1 | 0.000 |
| Cc1ccc(CN(C)/C=C\[S@@](C)=O)cc1 | 0.182 |

**C7H11F**

| isomer | enthalpy above the lowest of these (eV) |
| --- | --- |
| FC/C=C/CC1CC1 | 0.000 |
| FC/C=C\CC1CC1 | 0.074 |